## Tautomeric equilibria (computed, isolated molecules, 298.15 K, ±0.016 eV)

tautomer A: tautomer B, ΔH (A to B) (eV), ΔG (A to B) (eV), B at equilibrium (%)
C=C(O)CC(O)CS: CC(=O)CC(O)CS, -0.476, -0.522, >99
CC(O)=CC(O)CS: CC(=O)CC(O)CS, -0.389, -0.420, >99
C=C(O)CC(O)[SiH3]: CC(=O)CC(O)[SiH3], -0.569, -0.602, >99
CC(O)=CC(O)[SiH3]: CC(=O)CC(O)[SiH3], -0.398, -0.436, >99
CC(O)=CCC(O)O: CC(=O)CCC(O)O, -0.355, -0.391, >99
C=C(O)CCC(O)O: CC(=O)CCC(O)O, -0.603, -0.636, >99